Computed bond dissociation enthalpy by substituent (isolated molecules, 298.15 K, ±2 kJ/mol)

| substituent | molecule | product | bond dissociation enthalpy (kJ/mol) |
| --- | --- | --- | --- |
| bromo | BrCCCCCCc1ccccc1 | [CH2]CBr + [CH2]CCCc1ccccc1 | 365.9 |
| mercapto | SCCCCCCc1ccccc1 | [CH2]CS + [CH2]CCCc1ccccc1 | 368.4 |
| tert-butyl | CC(C)(C)CCCCCCc1ccccc1 | [CH2]CC(C)(C)C + [CH2]CCCc1ccccc1 | 368.5 |
| ethyl | CCCCCCCCc1ccccc1 | [CH2]CCC + [CH2]CCCc1ccccc1 | 369.2 |
| methylthio | CSCCCCCCc1ccccc1 | [CH2]CSC + [CH2]CCCc1ccccc1 | 369.6 |
| dimethylamino | CN(C)CCCCCCc1ccccc1 | [CH2]CN(C)C + [CH2]CCCc1ccccc1 | 370.3 |
| hydroxymethyl | OCCCCCCCc1ccccc1 | [CH2]CCO + [CH2]CCCc1ccccc1 | 370.6 |
| amino | NCCCCCCc1ccccc1 | [CH2]CN + [CH2]CCCc1ccccc1 | 370.8 |
| methyl | CCCCCCCc1ccccc1 | [CH2]CC + [CH2]CCCc1ccccc1 | 370.9 |
| cyclopropyl | c1ccc(CCCCCCC2CC2)cc1 | [CH2]CCCc1ccccc1 + [CH2]CC1CC1 | 371.1 |
| chloro | ClCCCCCCc1ccccc1 | [CH2]CCl + [CH2]CCCc1ccccc1 | 371.3 |
| aminomethyl | NCCCCCCCc1ccccc1 | [CH2]CCN + [CH2]CCCc1ccccc1 | 371.6 |
| formyl | O=CCCCCCCc1ccccc1 | [CH2]CC=O + [CH2]CCCc1ccccc1 | 371.7 |
| isopropyl | CC(C)CCCCCCc1ccccc1 | [CH2]CC(C)C + [CH2]CCCc1ccccc1 | 371.7 |
| methoxy | COCCCCCCc1ccccc1 | [CH2]COC + [CH2]CCCc1ccccc1 | 372.1 |
| methoxycarbonyl | COC(=O)CCCCCCc1ccccc1 | [CH2]CC(=O)OC + [CH2]CCCc1ccccc1 | 372.2 |
| vinyl | C=CCCCCCCc1ccccc1 | [CH2]CC=C + [CH2]CCCc1ccccc1 | 372.5 |
| hydroxy | OCCCCCCc1ccccc1 | [CH2]CO + [CH2]CCCc1ccccc1 | 372.6 |
| methylsulfonyl | CS(=O)(=O)CCCCCCc1ccccc1 | [CH2]CS(C)(=O)=O + [CH2]CCCc1ccccc1 | 373.8 |
| carboxy | O=C(O)CCCCCCc1ccccc1 | [CH2]CC(=O)O + [CH2]CCCc1ccccc1 | 374.2 |
| acetyl | CC(=O)CCCCCCc1ccccc1 | [CH2]CC(C)=O + [CH2]CCCc1ccccc1 | 374.4 |
| acetoxy | CC(=O)OCCCCCCc1ccccc1 | [CH2]COC(C)=O + [CH2]CCCc1ccccc1 | 376.1 |
| trifluoromethyl | FC(F)(F)CCCCCCc1ccccc1 | [CH2]CC(F)(F)F + [CH2]CCCc1ccccc1 | 376.5 |
| fluoro | FCCCCCCc1ccccc1 | [CH2]CF + [CH2]CCCc1ccccc1 | 376.8 |
| ethynyl | C#CCCCCCCc1ccccc1 | C#CC[CH2] + [CH2]CCCc1ccccc1 | 378.0 |
| acetamido | CC(=O)NCCCCCCc1ccccc1 | [CH2]CNC(C)=O + [CH2]CCCc1ccccc1 | 378.5 |
| carbamoyl | NC(=O)CCCCCCc1ccccc1 | [CH2]CC(N)=O + [CH2]CCCc1ccccc1 | 378.5 |
| phenyl | c1ccc(CCCCCCc2ccccc2)cc1 | [CH2]Cc1ccccc1 + [CH2]CCCc1ccccc1 | 380.0 |
| cyano | N#CCCCCCCc1ccccc1 | [CH2]CC#N + [CH2]CCCc1ccccc1 | 380.7 |
| nitro | O=[N+]([O-])CCCCCCc1ccccc1 | [CH2]C[N+](=O)[O-] + [CH2]CCCc1ccccc1 | 381.3 |